## Computed geometry of CC(C)C1CCN(C(C)C)CC1, C11H23N (gas phase, Å, at the energy minimum)

Rotational constants (GHz): 2.181, 0.435, 0.401

35
CC(C)C1CCN(C(C)C)CC1 C11H23N
H -0.1748 -1.2742 -2.1555
H -1.2027 0.7576 -1.2441
C 0.3687 1.2459 0.1213
H 0.3656 -2.8049 2.0514
H 0.9694 -2.1020 4.3038
C 0.0645 2.9411 -2.3464
H -1.0209 3.0537 -2.2924
H 0.0179 2.2698 0.2526
H 0.4086 3.4650 -3.2381
H 0.0932 -2.5947 -0.0897
H 0.7972 -0.4060 3.8807
C 0.2585 -0.8036 -1.2726
C 1.0432 -1.3901 3.4819
N 0.3301 -0.9635 1.1685
C -0.1246 0.4123 1.2937
C 0.0985 -1.7902 2.3583
H -1.2259 0.4712 1.3286
H -1.4567 -2.5483 3.6515
H 2.0703 -1.3704 3.1230
H -1.1267 0.8574 -3.7747
C -0.1065 0.6790 -1.2155
H 0.3081 1.4971 -4.5733
H 0.3303 -0.1296 -3.9062
H 1.5359 1.3887 -2.3801
H 1.4622 1.2635 0.1357
C -1.3491 -1.8152 2.8524
H -1.6455 -0.8449 3.2517
H 0.4985 3.4402 -1.4825
C -0.0350 0.8819 -3.7416
H 0.2531 0.8308 2.2257
H 1.3457 -0.9028 -1.3415
H -2.0433 -2.0839 2.0568
C -0.2232 -1.5516 -0.0396
C 0.4429 1.4641 -2.4141
H -1.3273 -1.5431 -0.0298